**Reaction enthalpies from bond strengths, computed (gas phase, 298.15 K, bond dissociation enthalpies in kcal/mol, from a machine-learned potential, ±0.6 kcal/mol)**

COC1CC(F)OC1=O + ammonia, N -> COC1CC(N)OC1=O + hydrogen fluoride, F; broken C-F in COC1CC(F)OC1=O 117.8, N-H in ammonia, N 107.2; formed C-N in COC1CC(N)OC1=O 92.8, F-H in hydrogen fluoride, F 136.3; ΔH 225.0 - 229.1 = -4.1 kcal/mol

CC(=O)c1cc(F)nc(CN)c1 + hydrogen chloride, Cl -> chloromethane, CCl + NCc1cc(C=O)cc(F)n1; broken C-C in CC(=O)c1cc(F)nc(CN)c1 86.7, Cl-H in hydrogen chloride, Cl 103.0; formed C-Cl in chloromethane, CCl 83.6, C-H in NCc1cc(C=O)cc(F)n1 91.8; ΔH 189.7 - 175.4 = 14.3 kcal/mol

COCC(O)S + ammonia, N -> methylamine, CN + OCC(O)S; broken C-O in COCC(O)S 84.3, N-H in ammonia, N 107.2; formed C-N in methylamine, CN 84.2, O-H in OCC(O)S 107.4; ΔH 191.5 - 191.6 = -0.1 kcal/mol

CC(=O)c1ncc(C2CC2)cn1 + hydrogen sulfide, S -> CC(=O)c1ncc(S)cn1 + cyclopropane, C1CC1; broken C-C in CC(=O)c1ncc(C2CC2)cn1 115.3, S-H in hydrogen sulfide, S 90.9; formed C-S in CC(=O)c1ncc(S)cn1 89.0, C-H in cyclopropane, C1CC1 108.7; ΔH 206.2 - 197.7 = 8.5 kcal/mol

COC(Cc1ccc(C)cc1)=NCCN + chlorine, ClCl -> chloromethane, CCl + COC(Cc1ccc(Cl)cc1)=NCCN; broken C-C in COC(Cc1ccc(C)cc1)=NCCN 103.3, Cl-Cl in chlorine, ClCl 57.8; formed C-Cl in chloromethane, CCl 83.6, C-Cl in COC(Cc1ccc(Cl)cc1)=NCCN 97.8; ΔH 161.1 - 181.4 = -20.3 kcal/mol